**Computed isomers of C9H16 (isolated molecules, 298.15 K, from a machine-learned potential, ±0.19 kcal/mol)**

isomer: enthalpy above the lowest of these (kcal/mol)
C=C[C@@H]1CC[C@@H](CC)C1: 0.3
C=C[C@@H]1CC[C@H](CC)C1: 0.0